Conformers (calculated, gas phase, atoms numbered as in the SMILES, hydrogens last, ±0.1 kcal/mol):

C#C[C@@H](SC1CSC1)[C@@H]1C[C@]1(C(=O)NC)S(=O)(=O)CC:

conformer: shape | energy above the lowest (kcal/mol)
1: C2-C3-S4-C5 -65°; C3-S4-C5-C6 -166°; C2-C3-C9-C10 161°; C10-C11-C12-O13 52°; C11-C12-N14-C15 175°; hydrogen bond N14-H···O18 1.94 Å | 0.00
2: C2-C3-S4-C5 59°; C3-S4-C5-C6 90°; C2-C3-C9-C10 158°; C10-C11-C12-O13 4°; C11-C12-N14-C15 -175°; hydrogen bond N14-H···O18 2.02 Å | 0.38
3: C2-C3-S4-C5 61°; C3-S4-C5-C6 -164°; C2-C3-C9-C10 176°; C10-C11-C12-O13 65°; C11-C12-N14-C15 175°; hydrogen bond N14-H···O18 1.98 Å | 1.19
4: C2-C3-S4-C5 -58°; C3-S4-C5-C6 -64°; C2-C3-C9-C10 157°; C10-C11-C12-O13 -2°; C11-C12-N14-C15 -179°; hydrogen bond N14-H···O18 1.98 Å | 1.34
5: C2-C3-S4-C5 -59°; C3-S4-C5-C6 -65°; C2-C3-C9-C10 177°; C10-C11-C12-O13 66°; C11-C12-N14-C15 175°; hydrogen bond N14-H···O17 1.97 Å | 1.58

C#C[C@@H](Sc1c(C(C)C)cc(N)c(C#N)c1O)[N+](=O)[O-]:

1: C2-C3-S4-C5 50°; C3-S4-C5-C6 91°; C5-C6-C7-C8 93°; C10-C11-N12-H31 -19°; C13-C16-O17-H33 -179° | 0.00
2: C2-C3-S4-C5 -172°; C3-S4-C5-C6 -96°; C5-C6-C7-C8 -104°; C10-C11-N12-H31 167°; C13-C16-O17-H33 -174° | 0.62
3: C2-C3-S4-C5 178°; C3-S4-C5-C6 79°; C5-C6-C7-C8 122°; C10-C11-N12-H31 -19°; C13-C16-O17-H33 -172° | 1.44
4: C2-C3-S4-C5 -175°; C3-S4-C5-C6 -103°; C5-C6-C7-C8 131°; C10-C11-N12-H31 163°; C13-C16-O17-H33 -2° | 2.35
5: C2-C3-S4-C5 -179°; C3-S4-C5-C6 -106°; C5-C6-C7-C8 -97°; C10-C11-N12-H31 163°; C13-C16-O17-H33 -2° | 2.41